Relaxed molecules: calculated positions (Å); atoms in the order of the SMILES, hydrogens last

# CC(=O)C(=O)CC(=O)C1CC1

| atom | x (Å) | y (Å) | z (Å) |
| --- | --- | --- | --- |
| C1 | -1.281 | -1.843 | 2.739 |
| C2 | -0.931 | -0.520 | 2.142 |
| O3 | -0.065 | 0.220 | 2.552 |
| C4 | -1.771 | -0.064 | 0.943 |
| O5 | -2.906 | -0.454 | 0.808 |
| C6 | -1.096 | 0.902 | 0.006 |
| C7 | 0.080 | 0.219 | -0.662 |
| O8 | 0.306 | -0.959 | -0.462 |
| C9 | 0.917 | 1.048 | -1.553 |
| C10 | 1.584 | 0.346 | -2.717 |
| C11 | 2.404 | 0.753 | -1.549 |
| H12 | -0.696 | -2.008 | 3.638 |
| H13 | -2.348 | -1.882 | 2.952 |
| H14 | -1.071 | -2.621 | 2.005 |
| H15 | -0.729 | 1.769 | 0.557 |
| H16 | -1.808 | 1.238 | -0.748 |
| H17 | 0.609 | 2.074 | -1.688 |
| H18 | 1.674 | 0.907 | -3.632 |
| H19 | 1.352 | -0.703 | -2.814 |
| H20 | 2.717 | -0.023 | -0.867 |
| H21 | 3.062 | 1.601 | -1.647 |

# O=[N+]([O-])c1ccc([C@@H]2CC[C@H]2[N+](=O)[O-])cc1

| atom | x (Å) | y (Å) | z (Å) |
| --- | --- | --- | --- |
| O1 | -0.233 | 3.990 | -3.308 |
| N2 | 0.707 | 3.445 | -2.747 |
| O3 | 1.869 | 3.814 | -2.817 |
| C4 | 0.418 | 2.259 | -1.932 |
| C5 | -0.893 | 1.819 | -1.836 |
| C6 | -1.158 | 0.700 | -1.059 |
| C7 | -0.131 | 0.033 | -0.393 |
| C8 | -0.433 | -1.187 | 0.421 |
| C9 | -1.752 | -1.288 | 1.224 |
| C10 | -0.962 | -2.021 | 2.333 |
| C11 | 0.313 | -1.401 | 1.753 |
| N12 | 1.528 | -2.261 | 1.678 |
| O13 | 2.607 | -1.726 | 1.893 |
| O14 | 1.371 | -3.431 | 1.371 |
| C15 | 1.179 | 0.505 | -0.509 |
| C16 | 1.462 | 1.623 | -1.280 |
| H17 | -1.674 | 2.349 | -2.358 |
| H18 | -2.176 | 0.346 | -0.968 |
| H19 | -0.310 | -2.093 | -0.178 |
| H20 | -2.085 | -0.304 | 1.551 |
| H21 | -2.580 | -1.818 | 0.764 |
| H22 | -1.190 | -1.792 | 3.369 |
| H23 | -0.955 | -3.095 | 2.173 |
| H24 | 0.625 | -0.474 | 2.224 |
| H25 | 1.984 | 0.003 | 0.011 |
| H26 | 2.466 | 2.004 | -1.380 |